Computed geometry (gas phase, Å, at the energy minimum)

30
C9H19PSi
H -0.40 -0.69 1.05
H -3.31 2.31 -1.54
P 1.75 -0.11 0.19
C -1.00 1.65 -0.21
H -1.91 2.10 3.14
C -0.83 0.26 -0.83
H -0.39 2.71 2.28
H -1.95 4.17 -0.85
C 2.51 -0.76 -1.35
C -0.01 -0.72 0.03
H -2.66 1.04 1.10
C -0.12 -2.11 -0.50
H 1.96 -1.16 2.37
C -0.37 -3.19 0.25
H 2.18 -2.36 1.08
H 0.02 -2.23 -1.57
H 2.42 -1.85 -1.44
H -1.27 2.79 -2.70
H 3.48 -1.21 1.47
H 3.57 -0.50 -1.35
Si -1.92 2.79 -1.38
C 2.40 -1.34 1.39
H -0.43 -4.17 -0.19
C -1.32 2.16 2.23
C -1.72 1.59 1.10
H -1.83 -0.18 -0.99
H -0.53 -3.11 1.31
H -0.01 2.09 -0.04
H 2.06 -0.29 -2.22
H -0.38 0.34 -1.82

Structure: C=C[C@H]([SiH3])C[C@@H](C=C)P(C)C

25
C10H10N2O3
C 1.41 1.21 -2.30
H -1.92 -0.79 0.44
C -0.99 -0.41 0.87
H 1.49 0.74 1.05
H -0.98 -2.02 2.31
O -2.19 0.05 2.87
H 0.62 -1.27 2.06
H -0.46 1.07 2.35
C -1.36 0.66 1.89
C -0.31 -1.57 1.58
C -0.14 0.16 -0.23
O 1.20 -3.05 0.62
N 0.06 -2.64 0.61
H -1.88 1.47 1.37
O -0.83 -3.03 -0.14
H -2.49 0.72 3.48
H -0.19 0.62 -3.60
H -1.56 -0.32 -1.77
C 1.11 0.72 0.03
H 2.85 1.68 -0.78
C 1.89 1.25 -0.99
C 0.17 0.65 -2.58
C -0.60 0.13 -1.55
C 2.21 1.75 -3.36
N 2.86 2.20 -4.22

Structure: N#Cc1ccc([C@H](CO)C[N+](=O)[O-])cc1

35
C12H21NS
H -2.06 1.22 -0.49
H 2.50 0.54 -1.18
C -1.02 -2.34 1.23
H 0.87 -1.15 -1.48
C -0.13 0.29 -0.25
H -2.16 -0.54 -0.55
H 3.38 2.16 0.51
C -1.31 0.39 -2.35
H 0.37 -3.17 -0.18
H 1.44 -1.10 0.17
H 0.05 2.31 -0.91
C 2.00 1.50 -1.04
N 0.07 0.91 -2.51
C -0.30 -2.31 -0.13
H -0.73 -1.88 3.30
H -1.81 0.06 2.10
C -1.55 0.31 -0.83
H -2.05 1.03 -2.84
S 1.70 1.04 1.70
H 0.10 1.67 -3.17
H 0.71 -1.63 2.34
C -0.04 0.81 1.19
C -0.73 -0.02 2.26
H 2.38 2.18 -1.80
C 2.31 2.07 0.34
H 1.88 3.07 0.44
H -1.38 -0.60 -2.81
H -2.05 -1.99 1.12
C 0.54 -1.08 -0.44
C 0.51 1.34 -1.18
H -0.52 0.45 3.23
H -1.09 -3.38 1.56
C -0.37 -1.50 2.34
H -0.49 1.81 1.20
H -1.04 -2.47 -0.92

Structure: C1CC[C@H]2SCC[C@H]3NCC[C@@]32CC1